Deprotonation enthalpies, computed (gas phase, 298.15 K, ±0.5 kcal/mol):

CSc1csc(C(C)=O)n1:

{"ion_formed": "[CH2-]C(=O)c1nc(SC)cs1", "atom": "C", "deprotonation_enthalpy_kcal_per_mol": 353.2}

C#Cc1cccc(C=CCN(C)C)c1:

{"ion_formed": "[C-]#Cc1cccc(C=CCN(C)C)c1", "atom": "C", "deprotonation_enthalpy_kcal_per_mol": 369.7}

CSC(Cc1ccc(N)cc1)OC(C)=O:

{"ion_formed": "CSC(Cc1ccc([NH-])cc1)OC(C)=O", "atom": "N", "deprotonation_enthalpy_kcal_per_mol": 362.2}
{"ion_formed": "[CH2-]C(=O)OC(Cc1ccc(N)cc1)SC", "atom": "C", "deprotonation_enthalpy_kcal_per_mol": 364.8}

COCOC(=S)CNC(C)=O:

{"ion_formed": "COCOC(=S)C[N-]C(C)=O", "atom": "N", "deprotonation_enthalpy_kcal_per_mol": 350.5}
{"ion_formed": "[CH2-]C(=O)NCC(=S)OCOC", "atom": "C", "deprotonation_enthalpy_kcal_per_mol": 366.3}

O=C(O)c1cncc(Cc2ccccc2)c1:

{"ion_formed": "O=C([O-])c1cncc(Cc2ccccc2)c1", "atom": "O", "deprotonation_enthalpy_kcal_per_mol": 335.0}

O=CCC(=O)c1ccc(C(F)(F)F)cc1:

{"ion_formed": "O=C[CH-]C(=O)c1ccc(C(F)(F)F)cc1", "atom": "C", "deprotonation_enthalpy_kcal_per_mol": 327.5}

CCC1CC(=O)N(OC(C)=O)C1:

{"ion_formed": "CCC1[CH-]C(=O)N(OC(C)=O)C1", "atom": "C", "deprotonation_enthalpy_kcal_per_mol": 356.6}
{"ion_formed": "[CH2-]C(=O)ON1CC(CC)CC1=O", "atom": "C", "deprotonation_enthalpy_kcal_per_mol": 361.2}

CSCN(C)C(=O)C[N+](=O)[O-]:

{"ion_formed": "CSCN(C)C(=O)[CH-][N+](=O)[O-]", "atom": "C", "deprotonation_enthalpy_kcal_per_mol": 335.6}

C#CC(=O)C(=CC=C)C(C)(C)C:

{"ion_formed": "[C-]#CC(=O)C(=CC=C)C(C)(C)C", "atom": "C", "deprotonation_enthalpy_kcal_per_mol": 357.1}